Vibrations of CO[C@@H]1CNCN1, C4H10N2O (calculated, gas phase, harmonic):

Frequencies (harmonic, cm-1): 83, 139, 207, 262, 308, 436, 553, 674, 722, 793, 855, 877, 932, 984, 1003, 1057, 1090, 1092, 1116, 1158, 1185, 1214, 1258, 1306, 1328, 1344, 1367, 1403, 1446, 1470, 1478, 1496, 1500, 1518, 1524, 3002, 3012, 3070, 3075, 3086, 3136, 3138, 3146, 3505, 3537
Zero-point energy: 400.1 kJ/mol
Entropy at 298.15 K (vibrations below 60 cm^-1 counted as 60): 344.1 J/(mol K)
Rotational constants (GHz): 5.817, 1.964, 1.663